## Calculated reaction energies (isolated molecules, 298.15 K, ±0.7 kcal/mol)

reaction: ΔH (kcal/mol)
CC(C)c1coc(Cl)n1 + chlorine (ClCl) → CC(CCl)c1coc(Cl)n1 + hydrogen chloride (Cl): -28.6
CC(C)c1coc(Cl)n1 + chlorine (ClCl) → CC(C)(Cl)c1coc(Cl)n1 + hydrogen chloride (Cl): -31.8
CC(C)c1coc(Cl)n1 + chlorine (ClCl) → CC(C)c1nc(Cl)oc1Cl + hydrogen chloride (Cl): -25.5
CC(C)c1coc(Cl)n1 + nitric acid (O[N+](=O)[O-]) → CC(C)c1nc(Cl)oc1[N+](=O)[O-] + water (O): -22.6
CC(C)c1coc(N(C)C)n1 + chlorine (ClCl) → CN(C)c1nc(C(C)(C)Cl)co1 + hydrogen chloride (Cl): -32.3
CC(C)c1coc(N(C)C)n1 + chlorine (ClCl) → CC(CCl)c1coc(N(C)C)n1 + hydrogen chloride (Cl): -29.0
CC(C)c1coc(N(C)C)n1 + nitric acid (O[N+](=O)[O-]) → CC(C)c1nc(N(C)C)oc1[N+](=O)[O-] + water (O): -27.3
CC(C)c1coc(N(C)C)n1 + methane (C) → propane (CCC) + Cc1coc(N(C)C)n1: 4.3
CC(C)c1coc(N)n1 + nitric acid (O[N+](=O)[O-]) → CC(C)c1nc(N)oc1[N+](=O)[O-] + water (O): -26.0
CC(C)c1coc(N)n1 + methane (C) → propane (CCC) + Cc1coc(N)n1: 4.2
CC(C)c1coc(N)n1 + chlorine (ClCl) → CC(CCl)c1coc(N)n1 + hydrogen chloride (Cl): -28.9
CC(C)c1coc(N)n1 + chlorine (ClCl) → CC(C)(Cl)c1coc(N)n1 + hydrogen chloride (Cl): -32.2